## Bonds broken and formed (calculated, isolated molecules, 298.15 K, bond dissociation enthalpies in kJ/mol, ±2 kJ/mol)

COC(=O)c1ccnc(Br)c1 + ammonia, N -> NC(=O)c1ccnc(Br)c1 + methanol, CO
Broken: C-O in COC(=O)c1ccnc(Br)c1 427.2, N-H in ammonia, N 448.6
Formed: C-N in NC(=O)c1ccnc(Br)c1 418.1, O-H in methanol, CO 438.1
ΔH = 875.8 - 856.2 = 19.6 kJ/mol